# Calculated isomers (gas phase, 298.15 K)

## C15H16O2 (±3 kJ/mol)

isomer	relative enthalpy (kJ/mol)
CC(=O)O/C=C/C=C/C=C/c1ccc(C)cc1	0
C=CO[C@H](/C=C\C#CC)c1ccc(OC)cc1	255

## C6H14O3S (±1.9 kJ/mol)

isomer	relative enthalpy (kJ/mol)
COCCOCOCSC	155
CC(C)(C)COS(C)(=O)=O	0
CSCOCOCCCO	112
CC(C)COCS(C)(=O)=O	73

## C7H8F3N3O2S (±1.1 kJ/mol)

isomer	relative enthalpy (kJ/mol)
FC(F)(F)O[C@H](c1nnns1)[C@H]1CCOC1	2
FC(F)(F)O[C@H](c1nnns1)[C@@H]1CCOC1	0